Enthalpies of homolysis of CC(=O)C(C)CCl (calculated, isolated molecules, 298.15 K, ±0.4 kcal/mol):

{"bond": "C-H", "radicals_formed": "[CH2]C(CCl)C(C)=O + [H] (hydrogen atom)", "enthalpy_of_homolysis_kcal_per_mol": 101.6}
{"bond": "C-H", "radicals_formed": "CC(=O)C(C)[CH]Cl + [H] (hydrogen atom)", "enthalpy_of_homolysis_kcal_per_mol": 97.9}
{"bond": "C-H", "radicals_formed": "[CH2]C(=O)C(C)CCl + [H] (hydrogen atom)", "enthalpy_of_homolysis_kcal_per_mol": 96.1}
{"bond": "C-H", "radicals_formed": "C[C](CCl)C(C)=O + [H] (hydrogen atom)", "enthalpy_of_homolysis_kcal_per_mol": 89.3}
{"bond": "C-Cl", "radicals_formed": "[CH2]C(C)C(C)=O + [Cl] (chlorine atom)", "enthalpy_of_homolysis_kcal_per_mol": 85.6}
{"bond": "C-C", "radicals_formed": "[CH3] (methyl radical) + CC([C]=O)CCl", "enthalpy_of_homolysis_kcal_per_mol": 84.9}
{"bond": "C-C", "radicals_formed": "CC(=O)[CH]CCl + [CH3] (methyl radical)", "enthalpy_of_homolysis_kcal_per_mol": 82.3}
{"bond": "C-C", "radicals_formed": "C[C]=O (acetyl radical) + C[CH]CCl", "enthalpy_of_homolysis_kcal_per_mol": 80.2}
{"bond": "C-C", "radicals_formed": "C[CH]C(C)=O + [CH2]Cl", "enthalpy_of_homolysis_kcal_per_mol": 78.9}